## Bonds broken and formed, calculated (isolated molecules, 298.15 K, bond dissociation enthalpies in kJ/mol, machine-learned potential, ±1.9 kJ/mol)

C#Cc1ccc(O)s1 + Cl (hydrogen chloride) → C#CCl (chloroacetylene) + Oc1cccs1 (2-hydroxythiophene)
Broken: C-C in C#Cc1ccc(O)s1 606.3, Cl-H in Cl (hydrogen chloride) 431.1
Formed: C-Cl in C#CCl (chloroacetylene) 458.6, C-H in Oc1cccs1 (2-hydroxythiophene) 493.5
ΔH = 1037.4 - 952.1 = 85.3 kJ/mol

CC(S)CCF + F (hydrogen fluoride) → FF (fluorine) + CCC(C)S
Broken: F-C in CC(S)CCF 474.3, F-H in F (hydrogen fluoride) 570.3
Formed: F-F in FF (fluorine) 160.4, C-H in CCC(C)S 424.4
ΔH = 1044.6 - 584.8 = 459.8 kJ/mol